Computed conformers (isolated molecules, atoms numbered as in the SMILES, hydrogens last, ±0.1 kcal/mol):

CC/C(=N\O)c1ccc(N)cc1

conformer: shape, ΔE (kcal/mol)
1: C1-C2-C3-N4 -84°; C3-N4-O5-H18 -178°; C2-C3-C6-C7 166°; C8-C9-N10-H21 158°, 0.00
2: C1-C2-C3-N4 84°; C3-N4-O5-H18 179°; C2-C3-C6-C7 -166°; C8-C9-N10-H21 26°, 0.02

CC/C(=N/O)c1ccc(OC)cc1

1: C1-C2-C3-N4 116°; C3-N4-O5-H19 -176°; C2-C3-C6-C7 132°; C8-C9-O10-C11 1°, 0.00
2: C1-C2-C3-N4 116°; C3-N4-O5-H19 -176°; C2-C3-C6-C7 132°; C8-C9-O10-C11 179°, 0.03
3: C1-C2-C3-N4 84°; C3-N4-O5-H19 176°; C2-C3-C6-C7 25°; C8-C9-O10-C11 -180°, 1.38